## Enthalpies of isomers (computed, isolated molecules, 298.15 K)

### C11H13NO3 (±0.7 kcal/mol)

| isomer | ΔH relative to the lowest isomer listed (kcal/mol) |
| --- | --- |
| CC(=O)OCN(C=O)Cc1ccccc1 | 0.0 |
| CC(=O)OCC(=O)Cc1ccc(N)cc1 | 4.2 |
| CN(/C=C/C(=O)O)COc1ccccc1 | 20.9 |
| COCC(=O)CC(=O)c1ccc(N)cc1 | 24.5 |
| N#CCCOCOCOc1ccccc1 | 40.6 |

### C6H12N2O2 (±0.2 kcal/mol)

| isomer | ΔH relative to the lowest isomer listed (kcal/mol) |
| --- | --- |
| CN(C)CC(=O)/C=C(/N)O | 0.0 |
| CN(C)CC(=O)/C=C(\N)O | 5.6 |

### C11H17N3O2 (±0.7 kcal/mol)

| isomer | ΔH relative to the lowest isomer listed (kcal/mol) |
| --- | --- |
| COc1cnncc1OCC1CCNCC1 | 0.0 |
| C[C@@H]([C@@H]1CCOC1)[C@H]1CCNc2nonc21 | 9.0 |

### C8H18N2O2 (±0.5 kcal/mol)

| isomer | ΔH relative to the lowest isomer listed (kcal/mol) |
| --- | --- |
| CC(C)(C)COC(=O)NCCN | 0.0 |
| CC(C)(C)CNC(=O)OCCN | 0.6 |
| CN(C)N[C@@H](C(=O)O)C(C)(C)C | 31.2 |
| CC[C@@H]1C[C@H](NN)C[C@H](CO)O1 | 44.1 |
| CC(C)[C@@H]1NC[C@@H](C)[C@H](NO)O1 | 51.8 |